Geometry (calculated, isolated molecules, Å, at the energy minimum)

CS(=O)(=O)c1cccc2c(OCF)cccc12, C12H11FO3S:

28
C12H11FO3S
C -0.1399 -1.3624 -0.8851
C 2.6649 -0.2189 -2.6108
C -1.8772 0.1774 0.6727
H -3.9855 -0.5121 1.9255
C -3.9407 0.5606 1.7370
H -1.8960 -2.3472 -1.5542
O 2.7459 -2.2530 -0.9975
O -2.6485 0.9728 1.4838
C 1.3747 1.7012 1.6467
C 1.7915 -0.0224 0.0118
H -3.4470 -0.9525 -0.2356
H 3.3258 1.1623 0.8639
S 3.0024 -0.8422 -0.9916
H 1.6427 -0.4633 -2.8864
H -0.6635 2.0174 2.1891
H 0.5196 -1.9993 -1.4522
C -0.4798 0.4389 0.7374
H 2.8274 0.8549 -2.6115
C 0.4003 -0.3370 -0.0652
H 1.7588 2.4705 2.3004
O 4.2929 -0.3554 -0.6027
C 2.2640 0.9650 0.8413
F -4.7605 0.8264 0.6644
C 0.0297 1.4492 1.5884
H -4.2954 1.1459 2.5787
C -2.3835 -0.7913 -0.1528
H 3.3697 -0.7164 -3.2736
C -1.4929 -1.5691 -0.9218

Rotational constants (GHz): 1.036, 0.240, 0.206

CS(=O)(=O)c1cccc2c1C[C@H](C#Cc1cc[nH]n1)CC2, C16H16N2O2S:

37
C16H16N2O2S
N 0.3241 3.4697 -0.3454
C -0.6955 -1.9293 -1.8815
H -1.0607 -1.0120 -2.3509
H 1.6000 1.0727 3.6596
H 2.6595 -1.2251 -1.5313
C -1.8292 -1.5670 2.2550
H -0.0584 1.2726 3.0179
H 1.9493 -0.8170 0.8091
O -0.1080 -1.0779 4.4411
C 1.5996 -1.1247 -1.2900
C -2.7720 -1.8695 1.2817
C -0.0568 -1.5821 0.5646
C 0.7888 -2.0746 -2.1717
C 0.4542 2.7973 -1.4944
H 0.9847 -1.8845 -3.2264
H -0.2351 5.3869 -0.0214
H 1.1197 -3.0917 -1.9515
H -2.1051 -1.4460 3.2917
H -1.2506 -2.7533 -2.3313
O 1.8541 -1.6684 3.0471
H -3.8107 -1.9954 1.5506
C -1.0282 -1.8498 -0.4095
C -0.4951 -1.4263 1.8922
C 0.8866 0.7494 2.9044
H -3.0969 -2.2107 -0.8051
C -0.1987 4.8255 -2.0648
N -0.0716 4.6922 -0.7255
H 1.2877 0.9004 1.9055
C 1.4041 -1.5111 0.1779
C 0.8639 1.4343 -1.4869
H -0.5086 5.7514 -2.5146
H 0.1539 3.3325 -3.6452
C 0.1357 3.6089 -2.6075
S 0.6098 -0.9718 3.2039
C 1.2123 0.2773 -1.4663
C -2.3659 -1.9950 -0.0357
H 1.8592 -2.4883 0.3545

Rotational constants (GHz): 0.382, 0.199, 0.168

CS(=O)(=O)c1cccc2c1CCCC2, C11H14O2S:

28
C11H14O2S
C -0.2222 0.8621 -2.3184
C -0.7523 0.3532 -1.1385
C -0.5233 -0.7686 1.1525
S -2.5213 0.4263 -1.0125
C 0.0570 -0.1836 -0.1180
H -3.8885 1.8912 0.1476
H 2.8805 0.0796 1.2084
C 2.4088 -0.7562 0.6825
C 1.1523 0.8449 -2.5126
O -3.0039 -0.7485 -0.3481
H -0.8936 1.2467 -3.0714
H 3.0385 0.2891 -1.6718
O -3.0382 0.7751 -2.3038
H 3.2083 -1.2802 0.1572
C 1.4421 -0.1980 -0.3368
C 1.9659 0.3173 -1.5252
H -2.4072 2.7041 -0.4382
H -0.9840 -1.7269 0.9057
H -1.3410 -0.1503 1.5176
C 1.7391 -1.6646 1.6997
H 0.0621 -1.5345 3.0654
C 0.5104 -0.9634 2.2525
H 1.4371 -2.6000 1.2216
C -2.8080 1.8168 0.0432
H 1.5771 1.2302 -3.4281
H 0.8067 0.0054 2.6649
H -2.3437 1.6506 1.0107
H 2.4412 -1.9179 2.4938

Rotational constants (GHz): 1.046, 0.505, 0.375

CS(=O)(=O)c1cccc2c1NCC[C@H]2C[C@H]1CCCS1, C15H21NO2S2:

41
C15H21NO2S2
H 0.6962 2.0316 -1.1215
S 2.9106 1.1619 3.3061
N 1.1116 1.7988 0.9218
C -0.3858 -0.0705 1.3024
C 1.0879 -0.8027 3.5649
H 1.6772 -1.0535 4.4347
H 0.4031 -0.2008 -1.2769
S -3.1893 -0.3540 -2.3349
C -1.3785 -0.0777 -2.4524
H -1.2275 0.9746 -2.6912
C -0.7362 -1.1729 2.0673
H -1.5251 -2.8310 -2.7578
H 1.6728 2.4694 1.4248
H 5.0207 1.1917 2.3410
O 3.3136 0.6891 4.5962
C -0.6631 -0.4163 -1.1489
C 4.1144 0.6290 2.1281
C -0.0162 -1.5521 3.1977
C 0.7315 0.7093 1.6690
H -0.3146 -2.4105 3.7805
C 0.2810 2.3264 -0.1537
O 2.7177 2.5763 3.0990
C -0.9112 -0.9501 -3.6209
C -1.7661 -2.2109 -3.6221
H -0.7440 -1.4898 -0.9615
H -1.6094 -1.7418 1.7701
C -1.1533 1.8430 -0.0424
H 4.2801 -0.4365 2.2569
H -1.6079 -2.8085 -4.5196
H -3.8854 -2.4986 -3.1613
C -1.1888 0.3209 0.0896
H -2.2221 0.0051 0.2467
H -1.0632 -0.4136 -4.5590
C 1.4590 0.3103 2.8128
H -1.7240 2.1808 -0.9073
H 3.7466 0.8566 1.1302
C -3.2064 -1.7324 -3.5269
H 0.3214 3.4136 -0.1073
H -3.5651 -1.3725 -4.4900
H 0.1531 -1.1714 -3.5291
H -1.6156 2.2798 0.8446

Rotational constants (GHz): 0.712, 0.135, 0.128